Computed enthalpies of isomers of C11H20 (isolated molecules, 298.15 K, from a machine-learned potential, ±0.009 eV)

isomer,ΔH relative to the lowest isomer listed (eV)
C[C@H]1CC[C@@H]2CCC[C@@H]2CC1,0.000
C[C@@H]1CC[C@@H]2CCC[C@@H]2CC1,0.069
CC1CC[C@H]2CCC[C@@H]2CC1,0.051